A relaxed molecule, calculated positions (Å). Atoms in the order of the SMILES, hydrogens last

# C=CCC1=CCC[C@H]1[S@@](C)=O

Double bonds: C1=C2, C4=C5, S9=O11

Angles: C1–C2–C3 124°, C2–C3–C4 111°, C3–C4–C5 127°, C3–C4–C8 122°, C5–C4–C8 111°, C4–C5–C6 113°, C5–C6–C7 103°, C6–C7–C8 106°, C4–C8–C7 105°, C4–C8–S9 114°, C7–C8–S9 111°, C8–S9–C10 99°, C8–S9–O11 108°, C10–S9–O11 106°

C1: at (-2.160, 1.363, 2.274)
C2: at (-2.357, 0.699, 1.137)
C3: at (-1.558, 0.938, -0.115)
C4: at (-0.583, -0.175, -0.362)
C5: at (-0.539, -1.000, -1.415)
C6: at (0.584, -1.993, -1.341)
C7: at (1.132, -1.807, 0.091)
C8: at (0.524, -0.489, 0.604)
S9: at (1.805, 0.816, 0.738)
C10: at (2.172, 1.016, -1.009)
O11: at (1.139, 2.071, 1.170)
H12: at (-1.398, 2.128, 2.344)
H13: at (-2.746, 1.147, 3.157)
H14: at (-3.107, -0.084, 1.090)
H15: at (-1.007, 1.873, -0.003)
H16: at (-2.222, 1.023, -0.976)
H17: at (-1.227, -0.949, -2.248)
H18: at (1.341, -1.784, -2.101)
H19: at (0.247, -3.015, -1.514)
H20: at (2.222, -1.803, 0.130)
H21: at (0.797, -2.623, 0.728)
H22: at (0.171, -0.549, 1.634)
H23: at (2.909, 1.812, -1.065)
H24: at (2.591, 0.093, -1.406)
H25: at (1.266, 1.296, -1.542)